# Calculated enthalpies of isomers (gas phase, 298.15 K, from a machine-learned potential, ±0.2 kcal/mol)

## C8H15NO2

| isomer | relative enthalpy (kcal/mol) |
| --- | --- |
| C=C[C@H](COC)N/C=C\OC | 0.0 |
| C=C[C@H](COC)N/C=C/OC | 2.4 |

## C13H18F6O3S

| isomer | relative enthalpy (kcal/mol) |
| --- | --- |
| CCS[C@]1(COC(F)(F)F)C[C@@H](C=O)C[C@H](C(F)F)[C@H]1OCF | 0.0 |
| CCS[C@]1(COC(F)(F)F)C[C@H](C=O)C[C@H](C(F)F)[C@H]1OCF | 0.7 |
| CCS[C@]1(COC(F)(F)F)C[C@H](C=O)C[C@H](C(F)F)[C@@H]1OCF | 0.8 |
| CCS[C@]1(COC(F)(F)F)C[C@H](C=O)C[C@@H](C(F)F)[C@@H]1OCF | 1.6 |

## C10H13NO2

| isomer | relative enthalpy (kcal/mol) |
| --- | --- |
| C=C/C=C(/C(=O)C(N)=O)C1CCC1 | 0.0 |
| C=C/C=C(\C(=O)C(N)=O)C1CCC1 | 0.9 |